**Conformers, computed (isolated molecules, atoms numbered as in the SMILES, hydrogens last, ±0.4 kJ/mol)**

**CC(C)C[C@@H](CO)c1ccc(F)cc1**

| conformer | shape | energy above the lowest (kJ/mol) |
| --- | --- | --- |
| 1 | C1-C2-C4-C5 57°; C2-C4-C5-C6 59°; C4-C5-C6-O7 -179°; C5-C6-O7-H27 -56°; C4-C5-C8-C9 120° | 0.0 |
| 2 | C1-C2-C4-C5 176°; C2-C4-C5-C6 179°; C4-C5-C6-O7 -62°; C5-C6-O7-H27 -179°; C4-C5-C8-C9 -57° | 0.5 |
| 3 | C1-C2-C4-C5 174°; C2-C4-C5-C6 172°; C4-C5-C6-O7 56°; C5-C6-O7-H27 -74°; C4-C5-C8-C9 -64° | 3.7 |
| 4 | C1-C2-C4-C5 -178°; C2-C4-C5-C6 55°; C4-C5-C6-O7 52°; C5-C6-O7-H27 176°; C4-C5-C8-C9 113° | 4.5 |
| 5 | C1-C2-C4-C5 -168°; C2-C4-C5-C6 162°; C4-C5-C6-O7 -63°; C5-C6-O7-H27 -180°; C4-C5-C8-C9 130° | 6.4 |

**C[C@@H](C=O)CO**

| conformer | shape | energy above the lowest (kJ/mol) |
| --- | --- | --- |
| 1 | C1-C2-C3-O4 121°; C1-C2-C5-O6 -60°; C2-C5-O6-H14 -68°; hydrogen bond O6-H···O4 2.18 Å | 0.0 |
| 2 | C1-C2-C3-O4 123°; C1-C2-C5-O6 63°; C2-C5-O6-H14 -179° | 8.4 |
| 3 | C1-C2-C3-O4 -7°; C1-C2-C5-O6 -66°; C2-C5-O6-H14 66° | 8.7 |
| 4 | C1-C2-C3-O4 -14°; C1-C2-C5-O6 -63°; C2-C5-O6-H14 -176° | 9.5 |
| 5 | C1-C2-C3-O4 3°; C1-C2-C5-O6 67°; C2-C5-O6-H14 -175° | 11.3 |

**C[C@@H](CO)C(F)(F)F**

| conformer | shape | energy above the lowest (kJ/mol) |
| --- | --- | --- |
| 1 | C1-C2-C3-O4 -162°; C2-C3-O4-H15 -64°; C1-C2-C5-F6 -178° | 0.0 |
| 2 | C1-C2-C3-O4 50°; C2-C3-O4-H15 66°; C1-C2-C5-F6 55° | 0.5 |
| 3 | C1-C2-C3-O4 -62°; C2-C3-O4-H15 -180°; C1-C2-C5-F6 178° | 1.6 |
| 4 | C1-C2-C3-O4 -62°; C2-C3-O4-H15 -78°; C1-C2-C5-F6 57° | 3.1 |
| 5 | C1-C2-C3-O4 53°; C2-C3-O4-H15 176°; C1-C2-C5-F6 -57° | 6.8 |

**C[C@@H](CO)C(F)F**

| conformer | shape | energy above the lowest (kJ/mol) |
| --- | --- | --- |
| 1 | C1-C2-C3-O4 -176°; C2-C3-O4-H14 -176°; C1-C2-C5-F6 -58° | 0.0 |
| 2 | C1-C2-C3-O4 61°; C2-C3-O4-H14 175°; C1-C2-C5-F6 177° | 0.7 |
| 3 | C1-C2-C3-O4 49°; C2-C3-O4-H14 63°; C1-C2-C5-F6 174° | 2.5 |
| 4 | C1-C2-C3-O4 -64°; C2-C3-O4-H14 -179°; C1-C2-C5-F6 -66° | 4.4 |
| 5 | C1-C2-C3-O4 -62°; C2-C3-O4-H14 -76°; C1-C2-C5-F6 174° | 6.2 |

**C[C@@H](CO)C(N)=O**

| conformer | shape | energy above the lowest (kJ/mol) |
| --- | --- | --- |
| 1 | C1-C2-C3-O4 56°; C2-C3-O4-H14 56°; C1-C2-C5-N6 88°; C2-C5-N6-H15 0°; hydrogen bond O4-H···O7 1.99 Å | 0.0 |
| 2 | C1-C2-C3-O4 -178°; C2-C3-O4-H14 -66°; C1-C2-C5-N6 62°; C2-C5-N6-H15 176°; hydrogen bond O4-H···O7 2.09 Å | 0.6 |
| 3 | C1-C2-C3-O4 59°; C2-C3-O4-H14 -69°; C1-C2-C5-N6 -98°; C2-C5-N6-H15 176°; hydrogen bond N6-H···O4 2.04 Å | 6.0 |
| 4 | C1-C2-C3-O4 -172°; C2-C3-O4-H14 -66°; C1-C2-C5-N6 157°; C2-C5-N6-H15 -173° | 7.2 |
| 5 | C1-C2-C3-O4 -63°; C2-C3-O4-H14 174°; C1-C2-C5-N6 100°; C2-C5-N6-H15 -1° | 12.0 |